Relaxed molecules, calculated positions (Å). Atoms in the order of the SMILES, hydrogens last

27
C12H11F3O
C 0.258 0.098 3.578
C -0.988 0.066 2.707
C -1.103 -1.225 1.892
C 0.005 -1.394 0.874
C 0.923 -2.314 1.114
O 1.719 -3.131 1.335
C 0.112 -0.576 -0.341
C 1.251 -0.624 -1.159
C 1.334 0.134 -2.313
C 0.281 0.970 -2.673
C 0.351 1.755 -3.946
F -0.112 1.050 -4.991
F -0.376 2.875 -3.886
F 1.606 2.108 -4.248
C -0.852 1.036 -1.874
C -0.935 0.270 -0.718
H 1.161 0.041 2.971
H 0.268 -0.745 4.272
H 0.305 1.014 4.163
H -1.879 0.154 3.330
H -0.988 0.926 2.035
H -1.093 -2.077 2.574
H -2.063 -1.262 1.372
H 2.085 -1.259 -0.885
H 2.221 0.085 -2.928
H -1.668 1.688 -2.148
H -1.825 0.335 -0.110

Bonds of each atom but hydrogen, with their lengths:
C1: C2 1.521, H17 1.090, H18 1.092, H19 1.088
C2: C1 1.521, C3 1.531, H20 1.091, H21 1.091
C3: C2 1.531, C4 1.514, H22 1.091, H23 1.092
C4: C3 1.514, C5 1.322, C7 1.469
C5: C4 1.322, O6 1.162
O6: C5 1.162
C7: C4 1.469, C8 1.403, C16 1.398
C8: C7 1.403, C9 1.383, H24 1.083
C9: C8 1.383, C10 1.392, H25 1.080
C10: C9 1.392, C11 1.497, C15 1.388
C11: C10 1.497, F12 1.343, F13 1.337, F14 1.338
F12: C11 1.343
F13: C11 1.337
F14: C11 1.338
C15: C10 1.388, C16 1.389, H26 1.080
C16: C7 1.398, C15 1.389, H27 1.080

Double bonds: C4=C5, C5=O6
Aromatic bonds: C7:C8, C7:C16, C8:C9, C9:C10, C10:C15, C15:C16

SMILES: CCCC(=C=O)c1ccc(C(F)(F)F)cc1

24
C8H12O4
C 0.298 1.359 2.539
O -0.325 1.393 1.266
C -1.003 0.199 0.963
O -2.083 -0.025 1.818
C -1.478 0.345 -0.475
O -2.428 1.400 -0.533
C -0.335 0.575 -1.460
C 0.675 -0.511 -1.420
C 1.980 -0.558 -1.048
C 2.395 -1.922 -1.189
C 1.309 -2.598 -1.632
O 0.248 -1.757 -1.778
H 0.804 2.310 2.670
H -0.436 1.219 3.331
H 1.030 0.549 2.581
H -0.330 -0.654 1.084
H -2.790 0.556 1.515
H -2.021 -0.560 -0.742
H -1.973 2.193 -0.232
H -0.763 0.664 -2.459
H 0.164 1.511 -1.215
H 2.567 0.279 -0.712
H 3.365 -2.339 -0.990
H 1.129 -3.628 -1.882

Bonds of each atom but hydrogen, with their lengths:
C1: O2 1.418, H13 1.085, H14 1.089, H15 1.093
O2: C1 1.418, C3 1.406
C3: O2 1.406, O4 1.396, C5 1.521, H16 1.093
O4: C3 1.396, H17 0.964
C5: C3 1.521, O6 1.421, C7 1.526, H18 1.089
O6: C5 1.421, H19 0.963
C7: C5 1.526, C8 1.484, H20 1.090, H21 1.089
C8: C7 1.484, C9 1.358, O12 1.365
C9: C8 1.358, C10 1.433, H22 1.076
C10: C9 1.433, C11 1.354, H23 1.074
C11: C10 1.354, O12 1.362, H24 1.075
O12: C8 1.365, C11 1.362

Aromatic bonds: C8:C9, C8:O12, C9:C10, C10:C11, C11:O12

SMILES: CO[C@@H](O)[C@@H](O)Cc1ccco1

20
C7H10FNO
C -1.132 -2.871 -1.151
C -0.409 -1.575 -0.885
O 0.148 -0.943 -1.766
N -0.411 -1.149 0.410
C 0.359 -0.007 0.776
C -0.066 0.801 1.963
C -0.231 1.357 0.569
C 0.625 2.462 0.079
C 1.458 2.272 -0.934
F 2.230 3.266 -1.402
H -1.757 -3.187 -0.320
H -0.392 -3.645 -1.354
H -1.741 -2.752 -2.042
H -0.741 -1.770 1.126
H 1.422 -0.095 0.597
H -0.963 0.499 2.483
H 0.716 1.209 2.584
H -1.250 1.346 0.204
H 0.549 3.443 0.531
H 1.586 1.342 -1.470

Bonds of each atom but hydrogen, with their lengths:
C1: C2 1.508, H11 1.087, H12 1.090, H13 1.086
C2: C1 1.508, O3 1.219, N4 1.363
O3: C2 1.219
N4: C2 1.363, C5 1.425, H14 1.004
C5: N4 1.425, C6 1.497, C7 1.500, H15 1.082
C6: C5 1.497, C7 1.510, H16 1.080, H17 1.079
C7: C5 1.500, C6 1.510, C8 1.481, H18 1.082
C8: C7 1.481, C9 1.325, H19 1.083
C9: C8 1.325, F10 1.343, H20 1.081
F10: C9 1.343

Double bonds: C2=O3, C8=C9

SMILES: CC(=O)N[C@@H]1C[C@H]1/C=C/F

27
C9H16O2
C -3.258 -0.674 -0.037
C -1.823 -0.968 -0.487
C -1.674 -2.414 -0.932
C -0.894 -0.649 0.663
O -0.479 -1.493 1.426
C -0.498 0.813 0.841
C 0.574 1.193 -0.177
O 0.290 1.310 -1.349
C 1.981 1.382 0.347
C 2.896 1.970 -0.711
C 2.507 0.043 0.874
H -3.386 0.359 0.285
H -3.948 -0.855 -0.859
H -3.536 -1.328 0.790
H -1.569 -0.290 -1.304
H -0.658 -2.622 -1.263
H -2.355 -2.623 -1.755
H -1.902 -3.090 -0.110
H -1.359 1.452 0.646
H -0.146 0.952 1.860
H 1.901 2.071 1.196
H 2.979 1.292 -1.559
H 3.890 2.130 -0.296
H 2.515 2.918 -1.083
H 1.855 -0.394 1.627
H 3.494 0.184 1.311
H 2.600 -0.671 0.055

Bonds of each atom but hydrogen, with their lengths:
C1: C2 1.532, H12 1.090, H13 1.088, H14 1.090
C2: C1 1.532, C3 1.520, C4 1.512, H15 1.092
C3: C2 1.520, H16 1.089, H17 1.088, H18 1.088
C4: C2 1.512, O5 1.211, C6 1.525
O5: C4 1.211
C6: C4 1.525, C7 1.526, H19 1.090, H20 1.087
C7: C6 1.526, O8 1.212, C9 1.513
O8: C7 1.212
C9: C7 1.513, C10 1.517, C11 1.532, H21 1.096
C10: C9 1.517, H22 1.089, H23 1.089, H24 1.087
C11: C9 1.532, H25 1.088, H26 1.089, H27 1.091

Double bonds: C4=O5, C7=O8

SMILES: CC(C)C(=O)CC(=O)C(C)C

16
C5H8BNO
N 1.638 -1.417 2.006
C 0.940 -0.495 2.041
C 0.050 0.667 1.989
C -0.261 1.028 0.530
B -1.043 -0.076 -0.256
C -0.701 -0.403 -1.719
C 0.707 -0.856 -1.917
O 0.300 0.406 -2.386
H -0.862 0.418 2.531
H 0.535 1.490 2.514
H -0.921 1.904 0.530
H 0.646 1.337 0.009
H -1.898 -0.707 0.290
H -1.413 -0.843 -2.408
H 0.887 -1.607 -2.676
H 1.397 -0.847 -1.081

Bonds of each atom but hydrogen, with their lengths:
N1: C2 1.157
C2: N1 1.157, C3 1.465
C3: C2 1.465, C4 1.535, H9 1.090, H10 1.090
C4: C3 1.535, B5 1.565, H11 1.097, H12 1.091
B5: C4 1.565, C6 1.538, H13 1.195
C6: B5 1.538, C7 1.492, O8 1.450, H14 1.084
C7: C6 1.492, O8 1.407, H15 1.083, H16 1.084
O8: C6 1.450, C7 1.407

Triple bond: N1#C2

SMILES: N#CCCB[C@@H]1CO1

20
C6H8N2O4
C 1.224 -2.280 2.003
O 1.455 -1.268 1.010
C 0.366 -0.603 0.641
O -0.743 -0.808 1.068
C 0.675 0.475 -0.375
C 0.480 1.818 0.331
O 1.217 2.331 1.131
N -0.730 2.328 -0.095
C -1.366 1.561 -1.059
O -2.475 1.745 -1.483
C -0.371 0.487 -1.501
N -0.924 -0.801 -1.835
H 0.510 -3.007 1.632
H 2.190 -2.738 2.175
H 0.842 -1.827 2.913
H 1.699 0.377 -0.720
H -1.139 3.154 0.312
H 0.111 0.892 -2.395
H -1.530 -1.118 -1.089
H -1.494 -0.718 -2.667

Bonds of each atom but hydrogen, with their lengths:
C1: O2 1.437, H13 1.084, H14 1.083, H15 1.086
O2: C1 1.437, C3 1.328
C3: O2 1.328, O4 1.206, C5 1.513
O4: C3 1.206
C5: C3 1.513, C6 1.530, C11 1.537, H16 1.085
C6: C5 1.530, O7 1.203, N8 1.380
O7: C6 1.203
N8: C6 1.380, C9 1.386, H17 1.008
C9: N8 1.386, O10 1.201, C11 1.529
O10: C9 1.201
C11: C5 1.537, C9 1.529, N12 1.441, H18 1.093
N12: C11 1.441, H19 1.012, H20 1.012

Double bonds: C3=O4, C6=O7, C9=O10

SMILES: COC(=O)[C@@H]1C(=O)NC(=O)[C@@H]1N

18
C4H8N2O3S
C 1.610 -1.346 1.331
N 0.220 -1.440 0.937
C -0.203 -0.897 -0.106
C 0.473 -0.062 -1.140
S 0.651 1.686 -0.631
C -1.074 2.017 -0.261
O 1.364 1.680 0.665
N -1.690 -1.105 -0.358
O -2.098 -0.806 -1.477
O -2.368 -1.543 0.543
H 1.644 -0.825 2.285
H 2.251 -0.812 0.632
H 1.974 -2.359 1.490
H -0.062 -0.081 -2.083
H 1.498 -0.395 -1.288
H -1.129 3.073 -0.009
H -1.691 1.797 -1.130
H -1.371 1.421 0.601

Bonds of each atom but hydrogen, with their lengths:
C1: N2 1.448, H11 1.088, H12 1.088, H13 1.088
N2: C1 1.448, C3 1.250
C3: N2 1.250, C4 1.491, N8 1.522
C4: C3 1.491, S5 1.829, H14 1.084, H15 1.088
S5: C4 1.829, C6 1.795, O7 1.479
C6: S5 1.795, H16 1.087, H17 1.088, H18 1.089
O7: S5 1.479
N8: C3 1.522, O9 1.228, O10 1.210
O9: N8 1.228
O10: N8 1.210

Double bonds: N2=C3, S5=O7, N8=O9

SMILES: C/N=C(\C[S@@](C)=O)[N+](=O)[O-]

22
C6H11N3O2
C 2.479 0.413 2.117
C 1.107 0.605 1.530
O 0.145 -0.052 1.915
N 0.992 1.543 0.564
C -0.285 1.891 -0.038
C -0.689 0.962 -1.158
N -0.765 1.404 -2.346
N -0.948 -0.338 -0.707
C -1.304 -1.407 -1.493
C -1.546 -2.681 -0.726
O -1.440 -1.331 -2.699
H 2.428 0.634 3.181
H 2.762 -0.631 2.008
H 3.234 1.045 1.654
H 1.820 1.998 0.227
H -0.215 2.889 -0.455
H -1.038 1.874 0.750
H -1.054 0.657 -2.974
H -0.808 -0.492 0.286
H -2.596 -2.717 -0.438
H -1.339 -3.525 -1.376
H -0.940 -2.740 0.176

Bonds of each atom but hydrogen, with their lengths:
C1: C2 1.505, H12 1.088, H13 1.087, H14 1.088
C2: C1 1.505, O3 1.227, N4 1.351
O3: C2 1.227
N4: C2 1.351, C5 1.454, H15 1.003
C5: N4 1.454, C6 1.510, H16 1.084, H17 1.090
C6: C5 1.510, N7 1.270, N8 1.400
N7: C6 1.270, H18 1.018
N8: C6 1.400, C9 1.374, H19 1.015
C9: N8 1.374, C10 1.507, O11 1.216
C10: C9 1.507, H20 1.089, H21 1.085, H22 1.088
O11: C9 1.216

Double bonds: C2=O3, C6=N7, C9=O11

SMILES: CC(=O)NCC(=N)NC(C)=O